**Snowman cut from potassium bromide, K16Br16, heated, 1.5 ps at each temperature, calculated**

temperature (K): 300, 700, 1100, 1600, 2200
bonds left from before heating: 100%, 96%, 90%, 68%, 44%
pieces: 1, 1, 1, 1, 1
outcome: bends but holds, bends but holds, bends but holds, loses its order, loses its order

Relaxed (Å):
K -3.25 0.02 -1.61
Br -1.55 1.50 0.61
K -2.72 -0.15 3.15
Br -2.41 -0.40 6.41
Br -3.85 3.07 -2.28
K -3.39 4.07 0.66
Br -3.46 3.07 3.67
K -2.88 2.76 6.73
Br -3.04 -2.17 0.67
Br -0.10 -0.02 -2.61
K 0.00 -1.59 0.27
Br 0.69 -0.10 3.12
K 0.78 -0.05 6.28
Br 1.07 -0.11 9.51
K -2.06 -0.33 9.52
K -0.72 3.18 -2.20
Br -0.26 5.11 0.50
K -0.28 3.19 3.18
Br 0.29 3.19 6.30
K 0.63 3.13 9.49
Br -2.47 2.70 9.85
K 2.79 5.36 0.22
K 2.95 0.29 -2.95
Br 3.28 -0.87 -0.07
K 3.84 0.09 2.92
Br 4.04 0.27 6.04
K 4.09 0.54 9.14
Br 2.61 3.32 -2.15
K 1.53 1.73 0.38
Br 3.17 3.33 2.65
K 3.42 3.42 5.93
Br 3.74 3.59 9.05